Calculated vibrations (isolated molecules, harmonic)

O/N=C\c1ccnnc1, C5H5N3O

Vibrational wavenumbers, cm⁻¹: 42, 163, 213, 312, 367, 375, 473, 483, 609, 677, 753, 764, 864, 873, 916, 956, 962, 1004, 1007, 1071, 1126, 1178, 1241, 1320, 1358, 1374, 1418, 1483, 1590, 1625, 1690, 3174, 3178, 3196, 3268, 3835
Zero-point energy: 64.2 kcal/mol
Entropy at 298.15 K (vibrations below 60 cm^-1 counted as 60): 357.3 J/(mol K)
Rotational constants (GHz): 4.449, 1.118, 0.894

O/N=C/c1ccns1, C4H4N2OS

Vibrational wavenumbers, cm⁻¹: 91, 125, 160, 343, 387, 416, 426, 546, 610, 687, 738, 778, 823, 863, 921, 948, 1007, 1061, 1237, 1255, 1281, 1320, 1428, 1467, 1563, 1671, 3136, 3207, 3231, 3837
Zero-point energy: 50.8 kcal/mol
Entropy at 298.15 K (vibrations below 60 cm^-1 counted as 60): 355.7 J/(mol K)
Rotational constants (GHz): 5.367, 1.034, 0.867

O/N=C\c1ccoc1, C5H5NO2

Vibrational wavenumbers, cm⁻¹: 86, 202, 204, 324, 430, 548, 565, 616, 664, 748, 823, 833, 868, 888, 912, 937, 1012, 1054, 1104, 1205, 1250, 1279, 1341, 1376, 1426, 1544, 1614, 1697, 3187, 3259, 3296, 3327, 3843
Zero-point energy: 60.7 kcal/mol
Entropy at 298.15 K (vibrations below 60 cm^-1 counted as 60): 340.9 J/(mol K)
Rotational constants (GHz): 5.684, 1.462, 1.163

O/N=C/c1ccsc1OC(F)(F)F, C6H4F3NO2S

Vibrational wavenumbers, cm⁻¹: 25, 54, 94, 106, 126, 151, 250, 260, 335, 382, 389, 415, 442, 482, 496, 546, 627, 632, 649, 699, 739, 762, 802, 851, 913, 918, 957, 972, 1018, 1114, 1220, 1230, 1243, 1272, 1295, 1309, 1416, 1458, 1491, 1604, 1679, 3149, 3237, 3258, 3841
Zero-point energy: 64.2 kcal/mol
Entropy at 298.15 K (vibrations below 60 cm^-1 counted as 60): 455.5 J/(mol K)
Rotational constants (GHz): 0.854, 0.582, 0.373

O/N=C\c1ccsc1OC(F)(F)F, C6H4F3NO2S

Vibrational wavenumbers, cm⁻¹: 22, 44, 66, 108, 151, 178, 236, 285, 321, 389, 428, 475, 486, 507, 528, 553, 629, 650, 656, 699, 742, 780, 838, 853, 912, 919, 921, 931, 976, 1123, 1221, 1232, 1244, 1276, 1309, 1354, 1390, 1428, 1477, 1576, 1695, 3196, 3253, 3281, 3841
Zero-point energy: 64.6 kcal/mol
Entropy at 298.15 K (vibrations below 60 cm^-1 counted as 60): 451.9 J/(mol K)
Rotational constants (GHz): 1.022, 0.547, 0.386

O/N=C/c1ccsn1, C4H4N2OS

Vibrational wavenumbers, cm⁻¹: 92, 150, 167, 361, 386, 422, 439, 483, 661, 683, 770, 775, 847, 852, 912, 960, 962, 1010, 1083, 1253, 1273, 1370, 1432, 1461, 1544, 1677, 3157, 3240, 3257, 3840
Zero-point energy: 50.8 kcal/mol
Entropy at 298.15 K (vibrations below 60 cm^-1 counted as 60): 353.7 J/(mol K)
Rotational constants (GHz): 6.815, 0.887, 0.785